Enthalpies of homolysis (calculated, gas phase, 298.15 K, some bonds left out, ±0.02 eV):

C=Cc1ccc(C(C)C)cn1

{"bond": "C-C", "radicals_formed": "C=Cc1ccc([CH]C)cn1 + [CH3]", "enthalpy_of_homolysis_ev": 3.262}
{"bond": "C-H", "radicals_formed": "C=Cc1ccc([C](C)C)cn1 + [H]", "enthalpy_of_homolysis_ev": 3.742}
{"bond": "C-H", "radicals_formed": "[CH2]C(C)c1ccc(C=C)nc1 + [H]", "enthalpy_of_homolysis_ev": 4.408}
{"bond": "C-C", "radicals_formed": "C=Cc1cc[c]cn1 + C[CH]C", "enthalpy_of_homolysis_ev": 4.423}
{"bond": "C-H", "radicals_formed": "C=Cc1ccc(C(C)C)[c]n1 + [H]", "enthalpy_of_homolysis_ev": 4.587}
{"bond": "C-H", "radicals_formed": "[CH]=Cc1ccc(C(C)C)cn1 + [H]", "enthalpy_of_homolysis_ev": 4.825}
{"bond": "C-H", "radicals_formed": "C=Cc1c[c]c(C(C)C)cn1 + [H]", "enthalpy_of_homolysis_ev": 4.828}
{"bond": "C-C", "radicals_formed": "[CH]=C + CC(C)c1cc[c]nc1", "enthalpy_of_homolysis_ev": 4.882}
{"bond": "C-H", "radicals_formed": "C=Cc1[c]cc(C(C)C)cn1 + [H]", "enthalpy_of_homolysis_ev": 4.882}

C=Cc1ccc(C(C)C)nc1

{"bond": "C-C", "radicals_formed": "C=Cc1ccc([CH]C)nc1 + [CH3]", "enthalpy_of_homolysis_ev": 3.279}
{"bond": "C-H", "radicals_formed": "C=Cc1ccc([C](C)C)nc1 + [H]", "enthalpy_of_homolysis_ev": 3.699}
{"bond": "C-C", "radicals_formed": "C=Cc1cc[c]nc1 + C[CH]C", "enthalpy_of_homolysis_ev": 4.263}
{"bond": "C-H", "radicals_formed": "[CH2]C(C)c1ccc(C=C)cn1 + [H]", "enthalpy_of_homolysis_ev": 4.437}
{"bond": "C-H", "radicals_formed": "C=[C]c1ccc(C(C)C)nc1 + [H]", "enthalpy_of_homolysis_ev": 4.493}
{"bond": "C-H", "radicals_formed": "C=Cc1[c]nc(C(C)C)cc1 + [H]", "enthalpy_of_homolysis_ev": 4.626}
{"bond": "C-H", "radicals_formed": "[CH]=Cc1ccc(C(C)C)nc1 + [H]", "enthalpy_of_homolysis_ev": 4.813}
{"bond": "C-H", "radicals_formed": "C=Cc1[c]cc(C(C)C)nc1 + [H]", "enthalpy_of_homolysis_ev": 4.830}
{"bond": "C-H", "radicals_formed": "C=Cc1c[c]c(C(C)C)nc1 + [H]", "enthalpy_of_homolysis_ev": 4.884}
{"bond": "C-C", "radicals_formed": "[CH]=C + CC(C)c1cc[c]cn1", "enthalpy_of_homolysis_ev": 5.064}

C=Cc1ccc(C(N)=O)nc1

{"bond": "C-C", "radicals_formed": "C=Cc1cc[c]nc1 + N[C]=O", "enthalpy_of_homolysis_ev": 4.358}
{"bond": "C-H", "radicals_formed": "C=[C]c1ccc(C(N)=O)nc1 + [H]", "enthalpy_of_homolysis_ev": 4.452}
{"bond": "C-N", "radicals_formed": "C=Cc1ccc([C]=O)nc1 + [NH2]", "enthalpy_of_homolysis_ev": 4.549}
{"bond": "C-H", "radicals_formed": "C=Cc1[c]nc(C(N)=O)cc1 + [H]", "enthalpy_of_homolysis_ev": 4.648}
{"bond": "C-H", "radicals_formed": "[CH]=Cc1ccc(C(N)=O)nc1 + [H]", "enthalpy_of_homolysis_ev": 4.819}
{"bond": "C-H", "radicals_formed": "C=Cc1[c]cc(C(N)=O)nc1 + [H]", "enthalpy_of_homolysis_ev": 4.849}
{"bond": "C-H", "radicals_formed": "C=Cc1c[c]c(C(N)=O)nc1 + [H]", "enthalpy_of_homolysis_ev": 5.007}
{"bond": "N-H", "radicals_formed": "C=Cc1ccc(C([NH])=O)nc1 + [H]", "enthalpy_of_homolysis_ev": 5.040}
{"bond": "C-C", "radicals_formed": "[CH]=C + NC(=O)c1cc[c]cn1", "enthalpy_of_homolysis_ev": 5.079}

C=Cc1ccc(C=C)nc1

{"bond": "C-H", "radicals_formed": "C=[C]c1ccc(C=C)nc1 + [H]", "enthalpy_of_homolysis_ev": 4.417}
{"bond": "C-H", "radicals_formed": "C=Cc1[c]nc(C=C)cc1 + [H]", "enthalpy_of_homolysis_ev": 4.587}
{"bond": "C-H", "radicals_formed": "[CH]=Cc1ccc(C=C)nc1 + [H]", "enthalpy_of_homolysis_ev": 4.815}
{"bond": "C-H", "radicals_formed": "[CH]=Cc1ccc(C=C)cn1 + [H]", "enthalpy_of_homolysis_ev": 4.826}
{"bond": "C-H", "radicals_formed": "C=Cc1[c]cc(C=C)nc1 + [H]", "enthalpy_of_homolysis_ev": 4.841}
{"bond": "C-H", "radicals_formed": "C=Cc1c[c]c(C=C)nc1 + [H]", "enthalpy_of_homolysis_ev": 4.879}
{"bond": "C-C", "radicals_formed": "C=Cc1cc[c]nc1 + [CH]=C", "enthalpy_of_homolysis_ev": 4.901}
{"bond": "C-C", "radicals_formed": "[CH]=C + C=Cc1cc[c]cn1", "enthalpy_of_homolysis_ev": 5.077}

C=Cc1ccc(C=O)cn1

{"bond": "C-H", "radicals_formed": "C=Cc1ccc([C]=O)cn1 + [H]", "enthalpy_of_homolysis_ev": 3.952}
{"bond": "C-C", "radicals_formed": "C=Cc1cc[c]cn1 + [CH]=O", "enthalpy_of_homolysis_ev": 4.318}
{"bond": "C-H", "radicals_formed": "C=[C]c1ccc(C=O)cn1 + [H]", "enthalpy_of_homolysis_ev": 4.552}
{"bond": "C-H", "radicals_formed": "C=Cc1ccc(C=O)[c]n1 + [H]", "enthalpy_of_homolysis_ev": 4.630}
{"bond": "C-H", "radicals_formed": "[CH]=Cc1ccc(C=O)cn1 + [H]", "enthalpy_of_homolysis_ev": 4.832}
{"bond": "C-H", "radicals_formed": "C=Cc1[c]cc(C=O)cn1 + [H]", "enthalpy_of_homolysis_ev": 4.897}
{"bond": "C-H", "radicals_formed": "C=Cc1c[c]c(C=O)cn1 + [H]", "enthalpy_of_homolysis_ev": 4.909}
{"bond": "C-C", "radicals_formed": "[CH]=C + O=Cc1cc[c]nc1", "enthalpy_of_homolysis_ev": 4.911}

C=Cc1ccc(C=O)nc1

{"bond": "C-H", "radicals_formed": "C=Cc1ccc([C]=O)nc1 + [H]", "enthalpy_of_homolysis_ev": 4.051}
{"bond": "C-C", "radicals_formed": "C=Cc1cc[c]nc1 + [CH]=O", "enthalpy_of_homolysis_ev": 4.103}
{"bond": "C-H", "radicals_formed": "C=[C]c1ccc(C=O)nc1 + [H]", "enthalpy_of_homolysis_ev": 4.417}
{"bond": "C-H", "radicals_formed": "C=Cc1[c]nc(C=O)cc1 + [H]", "enthalpy_of_homolysis_ev": 4.640}
{"bond": "C-H", "radicals_formed": "[CH]=Cc1ccc(C=O)nc1 + [H]", "enthalpy_of_homolysis_ev": 4.817}
{"bond": "C-H", "radicals_formed": "C=Cc1[c]cc(C=O)nc1 + [H]", "enthalpy_of_homolysis_ev": 4.848}
{"bond": "C-H", "radicals_formed": "C=Cc1c[c]c(C=O)nc1 + [H]", "enthalpy_of_homolysis_ev": 4.987}
{"bond": "C-C", "radicals_formed": "[CH]=C + O=Cc1cc[c]cn1", "enthalpy_of_homolysis_ev": 5.077}

C=Cc1ccc(CC)cn1

{"bond": "C-C", "radicals_formed": "[CH2]c1ccc(C=C)nc1 + [CH3]", "enthalpy_of_homolysis_ev": 3.309}
{"bond": "C-H", "radicals_formed": "C=Cc1ccc([CH]C)cn1 + [H]", "enthalpy_of_homolysis_ev": 3.728}
{"bond": "C-H", "radicals_formed": "[CH2]Cc1ccc(C=C)nc1 + [H]", "enthalpy_of_homolysis_ev": 4.419}
{"bond": "C-C", "radicals_formed": "C=Cc1cc[c]cn1 + [CH2]C", "enthalpy_of_homolysis_ev": 4.480}
{"bond": "C-H", "radicals_formed": "C=[C]c1ccc(CC)cn1 + [H]", "enthalpy_of_homolysis_ev": 4.602}
{"bond": "C-H", "radicals_formed": "C=Cc1ccc(CC)[c]n1 + [H]", "enthalpy_of_homolysis_ev": 4.606}
{"bond": "C-H", "radicals_formed": "[CH]=Cc1ccc(CC)cn1 + [H]", "enthalpy_of_homolysis_ev": 4.827}
{"bond": "C-H", "radicals_formed": "C=Cc1c[c]c(CC)cn1 + [H]", "enthalpy_of_homolysis_ev": 4.846}
{"bond": "C-H", "radicals_formed": "C=Cc1[c]cc(CC)cn1 + [H]", "enthalpy_of_homolysis_ev": 4.875}
{"bond": "C-C", "radicals_formed": "[CH]=C + CCc1cc[c]nc1", "enthalpy_of_homolysis_ev": 4.882}